Isomers, calculated (isolated molecules, 298.15 K, ±0.2 kcal/mol)

C8H14N2O:

| isomer | relative enthalpy (kcal/mol) |
| --- | --- |
| CC(=O)C/C=C/C=N/N(C)C | 0.0 |
| CC(=O)C/C=C\C=N\N(C)C | 0.5 |
| CC(=O)C/C=C/C=N\N(C)C | 4.2 |
| CC(=O)C/C=C\C=N/N(C)C | 5.4 |

C15H28N6O:

| isomer | relative enthalpy (kcal/mol) |
| --- | --- |
| C[C@@H](N)[C@H]1N[C@@H](N)[C@@H](Cn2cccc2)[C@H]2NC[C@H](NO)C[C@H]21 | 8.5 |
| C[C@@H](N)[C@H]1N[C@@H](N)[C@@H](Cn2cccc2)[C@H]2NC[C@H](NO)C[C@@H]21 | 0.0 |
| C[C@@H](N)[C@@H]1N[C@@H](N)[C@@H](Cn2cccc2)[C@H]2NC[C@H](NO)C[C@@H]21 | 6.6 |
| C[C@@H](N)[C@@H]1N[C@@H](N)[C@H](Cn2cccc2)[C@H]2NC[C@H](NO)C[C@@H]21 | 1.4 |

C11H12O2:

| isomer | relative enthalpy (kcal/mol) |
| --- | --- |
| CC(=O)C/C=C/c1cccc(O)c1 | 0.0 |
| CC(=O)C/C=C\c1cccc(O)c1 | 0.6 |

C13H16FNO:

| isomer | relative enthalpy (kcal/mol) |
| --- | --- |
| C=C[C@@H](COC)N/C=C/c1ccc(F)cc1 | 0.3 |
| C=C[C@@H](COC)N/C=C\c1ccc(F)cc1 | 0.0 |

C8H17NSi:

| isomer | relative enthalpy (kcal/mol) |
| --- | --- |
| C=C[C@@H](N/C=C/[SiH3])C(C)C | 0.0 |
| C=C[C@@H](N/C=C\[SiH3])C(C)C | 0.3 |

C7H10N2O:

| isomer | relative enthalpy (kcal/mol) |
| --- | --- |
| N#CC/C(CC1CC1)=N\O | 0.0 |
| N#CC/C(CC1CC1)=N/O | 0.3 |

C6H6BFN4O4:

| isomer | relative enthalpy (kcal/mol) |
| --- | --- |
| O=C(NB(O)O)c1c(F)ncnc1/C=N/O | 5.5 |
| O=C(NB(O)O)c1c(F)ncnc1/C=N\O | 0.0 |

C9H10N2O2S:

| isomer | relative enthalpy (kcal/mol) |
| --- | --- |
| C[S@@](=O)[C@H]1NC(=O)[C@H]1c1ccncc1 | 1.4 |
| C[S@@](=O)[C@H]1NC(=O)[C@@H]1c1ccncc1 | 0.0 |
| C[S@@](=O)[C@@H]1NC(=O)[C@H]1c1ccncc1 | 0.4 |
| C[S@@](=O)[C@@H]1NC(=O)[C@@H]1c1ccncc1 | 0.8 |